**Isomers (computed, isolated molecules, 298.15 K)**

C5H6BrClO2 (±0.8 kJ/mol):

isomer: ΔH relative to the lowest isomer listed (kJ/mol)
O=C(/C=C(/O)CCl)CBr: 26
O=C(/C=C(\O)CCl)CBr: 0

C10H9F3N2OS (±3 kJ/mol):

FC(F)(F)O[C@]1(C#Cc2ccns2)CCNC1: 302
CN(C)c1cc(O)c2csc(C(F)(F)F)c2n1: 119
CC(=O)NC(=S)Nc1ccc(C(F)(F)F)cc1: 0

C15H27N3O (±1.2 kJ/mol):

C[C@@H]1CC[C@H]([C@H](CO)N(C#N)C[C@H]2CCNC2)CC1: 2
C[C@@H]1CC[C@@H]([C@H](CO)N(C#N)C[C@H]2CCNC2)CC1: 1
C[C@@H]1CC[C@@H]([C@H](CO)N(C#N)C[C@@H]2CCNC2)CC1: 0

C6H11F3N4O2 (±1 kJ/mol):

NN[C@H]1CN(C(=O)O)C[C@@]1(N)C(F)(F)F: 4
NN[C@H]1CN(C(=O)O)C[C@]1(N)C(F)(F)F: 0

C8H13N3O4S (±3 kJ/mol):

O=C(O)N1CS[C@H]2[C@@H]1NCCC[C@@H]2[N+](=O)[O-]: 95
CCOc1nc(S(=O)(=O)CC)n(C(C)=O)n1: 0

C8H16N2O2 (±0.9 kJ/mol):

ON[C@H]1C[C@@H]2CCCO[C@@H]2CN1: 13
ON[C@H]1C[C@H]2CCCO[C@H]2CN1: 7
ON[C@H]1C[C@@H]2CCCO[C@H]2CN1: 5
ON[C@H]1C[C@H]2CCCO[C@@H]2CN1: 0

C15H21ClF3N3 (±1.3 kJ/mol):

CC(C)(C)[C@H](c1cnc(Cl)cn1)[C@]1(C)CC[C@H](C(F)(F)F)N1: 6
CC(C)(C)[C@H](c1cnc(Cl)cn1)[C@@]1(C)CC[C@H](C(F)(F)F)N1: 6
CC(C)(C)[C@H](c1cnc(Cl)cn1)[C@]1(C)CC[C@@H](C(F)(F)F)N1: 3
CC(C)(C)[C@H](c1cnc(Cl)cn1)[C@@]1(C)CC[C@@H](C(F)(F)F)N1: 0

C12H16O3 (±1 kJ/mol):

CC(C)(C)[C@H]1C(=O)OC[C@H]1c1ccco1: 9
CC(C)(C)[C@H]1C(=O)OC[C@@H]1c1ccco1: 0